## Geometry (calculated, isolated molecules, Å, at the energy minimum)

### Cc1cccc(S(=O)(=O)NCCN)c1, C9H14N2O2S

28
Cc1cccc(S(=O)(=O)NCCN)c1 C9H14N2O2S
C -2.543 1.331 0.106
H 2.243 -0.649 2.332
C -0.136 1.136 -1.271
O -1.358 -2.504 -1.402
H -2.672 -0.815 -0.132
N 2.531 -1.442 1.773
H -0.169 4.091 -2.093
S -0.273 -1.581 -1.492
H 2.016 -3.434 1.493
H -0.140 -1.289 1.407
H -2.146 3.435 0.169
N 0.806 -2.010 -0.350
H 1.658 -1.460 -0.395
C -1.789 2.467 -0.160
H 0.788 1.039 -1.826
H 3.433 -1.735 2.119
C -2.097 0.081 -0.312
C -0.580 2.388 -0.856
C 0.347 -2.193 1.021
O 0.473 -1.401 -2.694
H 1.220 -2.723 2.900
H 1.257 3.396 -1.332
H -0.378 -3.004 1.042
H -3.480 1.417 0.636
C 0.205 3.627 -1.180
H 0.126 4.361 -0.380
C 1.553 -2.526 1.877
C -0.892 -0.001 -0.998

Rotational constants (GHz): 0.809, 0.428, 0.372

### Cc1cccc(S(=O)(=O)NCN(C)C)c1, C10H16N2O2S

31
Cc1cccc(S(=O)(=O)NCN(C)C)c1 C10H16N2O2S
H 1.168 1.507 0.617
N 1.277 1.585 2.671
H 0.765 -1.967 -4.296
H -0.584 2.604 2.877
H 0.827 3.372 3.636
H 1.461 0.352 -3.840
H -0.571 -0.579 1.712
C 0.348 -1.438 -3.448
H 0.083 0.453 4.027
H 0.487 1.588 -1.909
H -0.223 -4.090 -3.312
C 0.215 0.562 -2.109
C -1.111 -1.389 -1.549
C 0.745 -0.132 -3.192
C -1.048 -3.478 -2.951
N -0.385 0.351 1.368
O -1.168 2.152 -0.098
O -2.625 0.187 0.416
C 0.999 0.853 1.470
C -0.589 -2.083 -2.636
C -0.706 -0.082 -1.292
H 1.449 1.329 4.730
H -1.475 -3.957 -2.073
S -1.350 0.754 0.124
C 0.488 2.804 2.771
H 0.632 3.407 1.877
C 1.123 0.765 3.859
H 1.683 0.006 1.411
H 1.750 -0.124 3.775
H -1.814 -3.464 -3.728
H -1.852 -1.850 -0.908

Rotational constants (GHz): 1.046, 0.293, 0.287